Relaxed molecules: calculated positions (Å); atoms in the order of the SMILES, hydrogens last

**C/C(=C\c1ccncc1)C(F)F**

atom,x (Å),y (Å),z (Å)
C1,-0.284,-0.725,-2.023
C2,0.670,-1.130,-0.939
C3,0.746,-0.621,0.296
C4,-0.062,0.478,0.843
C5,-0.491,0.422,2.170
C6,-1.251,1.461,2.687
N7,-1.596,2.548,1.991
C8,-1.164,2.610,0.729
C9,-0.408,1.618,0.116
C10,1.564,-2.270,-1.325
F11,2.491,-2.548,-0.379
F12,2.241,-1.947,-2.465
H13,-0.634,-1.606,-2.563
H14,0.207,-0.082,-2.753
H15,-1.147,-0.202,-1.620
H16,1.447,-1.073,0.986
H17,-0.237,-0.426,2.791
H18,-1.598,1.423,3.711
H19,-1.433,3.502,0.179
H20,-0.072,1.752,-0.902
H21,1.010,-3.187,-1.529

Bonds of each atom but hydrogen, with their lengths:
C1: C2 1.500, H13 1.091, H14 1.090, H15 1.087
C2: C1 1.500, C3 1.338, C10 1.499
C3: C2 1.338, C4 1.470, H16 1.082
C4: C3 1.470, C5 1.396, C9 1.396
C5: C4 1.396, C6 1.387, H17 1.081
C6: C5 1.387, N7 1.336, H18 1.082
N7: C6 1.336, C8 1.335
C8: N7 1.335, C9 1.390, H19 1.082
C9: C4 1.396, C8 1.390, H20 1.080
C10: C2 1.499, F11 1.353, F12 1.365, H21 1.091
F11: C10 1.353
F12: C10 1.365

Angles: C1–C2–C3 127°, C1–C2–C10 113°, C3–C2–C10 120°, C2–C3–C4 127°, C3–C4–C5 120°, C3–C4–C9 124°, C5–C4–C9 117°, C4–C5–C6 120°, C5–C6–N7 124°, C6–N7–C8 117°, N7–C8–C9 124°, C4–C9–C8 119°, C2–C10–F11 113°, C2–C10–F12 109°, F11–C10–F12 107°

C2=C3 E: C10 and C4 on opposite sides

**O=C1C=CC[C@@H](Oc2ccccc2)C1**

atom,x (Å),y (Å),z (Å)
O1,-2.852,2.322,1.318
C2,-2.627,1.200,0.912
C3,-3.433,0.041,1.345
C4,-3.139,-1.204,0.948
C5,-1.962,-1.536,0.081
C6,-0.903,-0.456,0.170
O7,0.085,-0.773,-0.797
C8,1.337,-0.243,-0.657
C9,1.726,0.624,0.360
C10,3.043,1.079,0.401
C11,3.966,0.685,-0.555
C12,3.564,-0.179,-1.571
C13,2.260,-0.642,-1.625
C14,-1.527,0.909,-0.087
H15,-4.274,0.254,1.990
H16,-3.770,-2.025,1.266
H17,-2.279,-1.632,-0.962
H18,-1.537,-2.497,0.370
H19,-0.459,-0.483,1.170
H20,1.031,0.957,1.115
H21,3.339,1.753,1.194
H22,4.983,1.047,-0.515
H23,4.270,-0.497,-2.325
H24,1.932,-1.316,-2.403
H25,-0.802,1.718,-0.057
H26,-1.975,0.894,-1.085

Bonds of each atom but hydrogen, with their lengths:
O1: C2 1.214
C2: O1 1.214, C3 1.477, C14 1.514
C3: C2 1.477, C4 1.339, H15 1.081
C4: C3 1.339, C5 1.499, H16 1.083
C5: C4 1.499, C6 1.515, H17 1.094, H18 1.090
C6: C5 1.515, O7 1.418, C14 1.523, H19 1.094
O7: C6 1.418, C8 1.367
C8: O7 1.367, C9 1.392, C13 1.396
C9: C8 1.392, C10 1.394, H20 1.079
C10: C9 1.394, C11 1.386, H21 1.082
C11: C10 1.386, C12 1.393, H22 1.080
C12: C11 1.393, C13 1.385, H23 1.081
C13: C8 1.396, C12 1.385, H24 1.080
C14: C2 1.514, C6 1.523, H25 1.087, H26 1.094

Angles: O1–C2–C3 122°, O1–C2–C14 122°, C3–C2–C14 116°, C2–C3–C4 122°, C3–C4–C5 123°, C4–C5–C6 111°, C5–C6–O7 107°, C5–C6–C14 110°, O7–C6–C14 112°, C6–O7–C8 119°, O7–C8–C9 125°, O7–C8–C13 115°, C9–C8–C13 120°, C8–C9–C10 119°, C9–C10–C11 121°, C10–C11–C12 119°, C11–C12–C13 121°, C8–C13–C12 120°, C2–C14–C6 111°

C6 [C@@H]: H19, O7, C14 clockwise seen from C5

**C=C[C@@H](O/C=C/c1ccc(C#N)cc1)[S@@](C)=O**

atom,x (Å),y (Å),z (Å)
C1,1.679,-2.402,0.997
C2,1.872,-1.400,1.852
C3,0.799,-0.470,2.297
O4,-0.481,-0.740,1.773
C5,-0.811,-0.173,0.582
C6,0.008,0.461,-0.265
C7,-0.447,1.047,-1.528
C8,-1.783,1.398,-1.763
C9,-2.179,1.914,-2.984
C10,-1.238,2.108,-3.998
C11,-1.647,2.645,-5.263
N12,-1.980,3.074,-6.285
C13,0.101,1.788,-3.772
C14,0.485,1.265,-2.548
S15,0.588,-0.516,4.137
C16,0.101,-2.237,4.256
O17,1.958,-0.406,4.691
H18,2.491,-3.057,0.720
H19,0.711,-2.582,0.550
H20,2.839,-1.223,2.306
H21,1.078,0.571,2.114
H22,-1.861,-0.323,0.381
H23,1.070,0.504,-0.064
H24,-2.518,1.287,-0.977
H25,-3.212,2.181,-3.157
H26,0.828,1.947,-4.554
H27,1.523,1.012,-2.379
H28,0.913,-2.861,3.891
H29,-0.808,-2.386,3.677
H30,-0.083,-2.425,5.310

Bonds of each atom but hydrogen, with their lengths:
C1: C2 1.331, H18 1.079, H19 1.081
C2: C1 1.331, C3 1.488, H20 1.083
C3: C2 1.488, O4 1.409, S15 1.853, H21 1.093
O4: C3 1.409, C5 1.360
C5: O4 1.360, C6 1.338, H22 1.080
C6: C5 1.338, C7 1.465, H23 1.082
C7: C6 1.465, C8 1.401, C14 1.399
C8: C7 1.401, C9 1.383, H24 1.082
C9: C8 1.383, C10 1.397, H25 1.081
C10: C9 1.397, C11 1.434, C13 1.395
C11: C10 1.434, N12 1.157
N12: C11 1.157
C13: C10 1.395, C14 1.385, H26 1.080
C14: C7 1.399, C13 1.385, H27 1.082
S15: C3 1.853, C16 1.793, O17 1.482
C16: S15 1.793, H28 1.087, H29 1.088, H30 1.086
O17: S15 1.482

Angles: C1–C2–C3 124°, C2–C3–O4 115°, C2–C3–S15 111°, O4–C3–S15 105°, C3–O4–C5 118°, O4–C5–C6 127°, C5–C6–C7 123°, C6–C7–C8 123°, C6–C7–C14 119°, C8–C7–C14 118°, C7–C8–C9 121°, C8–C9–C10 120°, C9–C10–C11 120°, C9–C10–C13 120°, C11–C10–C13 120°, C10–C11–N12 180°, C10–C13–C14 120°, C7–C14–C13 121°, C3–S15–C16 97°, C3–S15–O17 105°, C16–S15–O17 107°

C3 [C@@H]: H21, O4, S15 clockwise seen from C2
C5=C6 E: O4 and C7 on opposite sides

**COS(=O)(=O)c1cccc(C=O)c1**

atom,x (Å),y (Å),z (Å)
C1,-0.709,-0.114,-3.035
O2,-0.435,-1.311,-2.284
S3,0.928,-1.358,-1.490
O4,1.947,-0.755,-2.282
O5,1.027,-2.692,-1.023
C6,0.602,-0.302,-0.121
C7,1.138,0.979,-0.087
C8,0.859,1.808,1.000
C9,0.054,1.352,2.032
C10,-0.475,0.059,1.990
C11,-1.328,-0.438,3.095
O12,-1.649,0.231,4.049
C13,-0.201,-0.776,0.914
H14,0.075,0.054,-3.766
H15,-1.659,-0.298,-3.524
H16,-0.793,0.739,-2.364
H17,1.773,1.310,-0.896
H18,1.277,2.803,1.035
H19,-0.173,1.975,2.885
H20,-1.666,-1.483,2.992
H21,-0.592,-1.783,0.878

Bonds of each atom but hydrogen, with their lengths:
C1: O2 1.439, H14 1.085, H15 1.084, H16 1.089
O2: C1 1.439, S3 1.578
S3: O2 1.578, O4 1.425, O5 1.417, C6 1.759
O4: S3 1.425
O5: S3 1.417
C6: S3 1.759, C7 1.389, C13 1.393
C7: C6 1.389, C8 1.395, H17 1.080
C8: C7 1.395, C9 1.386, H18 1.080
C9: C8 1.386, C10 1.398, H19 1.080
C10: C9 1.398, C11 1.482, C13 1.389
C11: C10 1.482, O12 1.209, H20 1.103
O12: C11 1.209
C13: C6 1.393, C10 1.389, H21 1.081

Angles: C1–O2–S3 117°, O2–S3–O4 109°, O2–S3–O5 105°, O2–S3–C6 102°, O4–S3–O5 122°, O4–S3–C6 108°, O5–S3–C6 109°, S3–C6–C7 120°, S3–C6–C13 119°, C7–C6–C13 121°, C6–C7–C8 119°, C7–C8–C9 120°, C8–C9–C10 120°, C9–C10–C11 120°, C9–C10–C13 120°, C11–C10–C13 119°, C10–C11–O12 124°, C6–C13–C10 119°

**C=CCc1cccc(/C=C\CC(C)=O)c1**

atom,x (Å),y (Å),z (Å)
C1,2.659,-2.784,1.503
C2,2.100,-1.601,1.257
C3,2.699,-0.566,0.348
C4,1.798,-0.252,-0.822
C5,2.159,-0.592,-2.122
C6,1.313,-0.292,-3.188
C7,0.097,0.333,-2.958
C8,-0.300,0.655,-1.656
C9,-1.610,1.292,-1.444
C10,-2.480,1.051,-0.453
C11,-2.314,0.041,0.646
C12,-1.879,0.666,1.963
C13,-2.763,1.743,2.533
O14,-0.861,0.315,2.518
C15,0.571,0.373,-0.602
H16,2.188,-3.500,2.161
H17,3.603,-3.064,1.055
H18,1.154,-1.341,1.720
H19,2.871,0.352,0.916
H20,3.668,-0.911,-0.015
H21,3.106,-1.081,-2.305
H22,1.606,-0.547,-4.197
H23,-0.561,0.565,-3.787
H24,-1.912,2.002,-2.206
H25,-3.408,1.612,-0.458
H26,-3.278,-0.445,0.824
H27,-1.585,-0.720,0.381
H28,-2.410,2.027,3.519
H29,-3.796,1.399,2.586
H30,-2.744,2.610,1.872
H31,0.306,0.656,0.407

Bonds of each atom but hydrogen, with their lengths:
C1: C2 1.331, H16 1.080, H17 1.082
C2: C1 1.331, C3 1.502, H18 1.085
C3: C2 1.502, C4 1.510, H19 1.093, H20 1.091
C4: C3 1.510, C5 1.391, C15 1.394
C5: C4 1.391, C6 1.394, H21 1.081
C6: C5 1.394, C7 1.386, H22 1.081
C7: C6 1.386, C8 1.399, H23 1.084
C8: C7 1.399, C9 1.472, C15 1.396
C9: C8 1.472, C10 1.341, H24 1.084
C10: C9 1.341, C11 1.502, H25 1.084
C11: C10 1.502, C12 1.521, H26 1.094, H27 1.087
C12: C11 1.521, C13 1.505, O14 1.211
C13: C12 1.505, H28 1.085, H29 1.090, H30 1.090
O14: C12 1.211
C15: C4 1.394, C8 1.396, H31 1.081

Angles: C1–C2–C3 124°, C2–C3–C4 112°, C3–C4–C5 121°, C3–C4–C15 120°, C5–C4–C15 119°, C4–C5–C6 120°, C5–C6–C7 120°, C6–C7–C8 120°, C7–C8–C9 119°, C7–C8–C15 119°, C9–C8–C15 122°, C8–C9–C10 127°, C9–C10–C11 126°, C10–C11–C12 113°, C11–C12–C13 117°, C11–C12–O14 121°, C13–C12–O14 122°, C4–C15–C8 121°

C9=C10 Z: C8 and C11 on the same side

**O=CN(C(=O)O)c1ccco1**

atom,x (Å),y (Å),z (Å)
O1,1.193,-0.862,-2.317
C2,0.501,0.111,-2.209
N3,-0.094,0.488,-0.991
C4,-0.859,1.651,-0.958
O5,-1.080,2.346,-1.913
O6,-1.315,1.887,0.277
C7,0.143,-0.278,0.157
C8,-0.432,-1.406,0.630
C9,0.281,-1.726,1.828
C10,1.226,-0.764,1.972
O11,1.161,0.132,0.953
H12,0.249,0.803,-3.016
H13,-1.828,2.701,0.215
H14,-1.249,-1.938,0.178
H15,0.116,-2.560,2.485
H16,1.987,-0.584,2.706

Bonds of each atom but hydrogen, with their lengths:
O1: C2 1.199
C2: O1 1.199, N3 1.407, H12 1.093
N3: C2 1.407, C4 1.392, C7 1.400
C4: N3 1.392, O5 1.202, O6 1.337
O5: C4 1.202
O6: C4 1.337, H13 0.964
C7: N3 1.400, C8 1.352, O11 1.356
C8: C7 1.352, C9 1.430, H14 1.075
C9: C8 1.430, C10 1.356, H15 1.074
C10: C9 1.356, O11 1.358, H16 1.073
O11: C7 1.356, C10 1.358

Angles: O1–C2–N3 123°, C2–N3–C4 118°, C2–N3–C7 119°, C4–N3–C7 122°, N3–C4–O5 124°, N3–C4–O6 111°, O5–C4–O6 125°, N3–C7–C8 132°, N3–C7–O11 116°, C8–C7–O11 111°, C7–C8–C9 106°, C8–C9–C10 106°, C9–C10–O11 111°, C7–O11–C10 106°

**Clc1nccc(Br)n1**

atom,x (Å),y (Å),z (Å)
Cl1,2.694,-0.906,1.473
C2,1.258,-0.448,0.647
N3,1.079,-0.973,-0.552
C4,-0.044,-0.596,-1.173
C5,-0.958,0.278,-0.611
C6,-0.633,0.745,0.657
Br7,-1.792,1.940,1.533
N8,0.465,0.397,1.301
H9,-0.209,-1.016,-2.156
H10,-1.860,0.578,-1.117

Bonds of each atom but hydrogen, with their lengths:
Cl1: C2 1.719
C2: Cl1 1.719, N3 1.321, N8 1.331
N3: C2 1.321, C4 1.337
C4: N3 1.337, C5 1.384, H9 1.082
C5: C4 1.384, C6 1.390, H10 1.077
C6: C5 1.390, Br7 1.881, N8 1.320
Br7: C6 1.881
N8: C2 1.331, C6 1.320

Angles: Cl1–C2–N3 116°, Cl1–C2–N8 116°, N3–C2–N8 128°, C2–N3–C4 115°, N3–C4–C5 123°, C4–C5–C6 115°, C5–C6–Br7 120°, C5–C6–N8 123°, Br7–C6–N8 117°, C2–N8–C6 115°

**Fc1ccc(/C=C/C=C\C=C\[C@@H]2CO2)cc1**

atom,x (Å),y (Å),z (Å)
F1,-0.144,4.941,4.281
C2,-0.385,4.184,3.199
C3,-1.320,4.611,2.277
C4,-1.553,3.818,1.160
C5,-0.869,2.614,0.961
C6,-1.160,1.828,-0.237
C7,-0.687,0.602,-0.532
C8,-1.034,-0.084,-1.754
C9,-0.619,-1.315,-2.128
C10,0.251,-2.188,-1.369
C11,0.627,-3.401,-1.804
C12,1.524,-4.284,-1.048
C13,2.377,-5.263,-1.730
O14,1.191,-5.683,-1.062
C15,0.073,2.224,1.922
C16,0.320,3.002,3.041
H17,-1.847,5.540,2.434
H18,-2.282,4.137,0.427
H19,-1.832,2.298,-0.949
H20,-0.029,0.100,0.166
H21,-1.692,0.453,-2.430
H22,-0.963,-1.701,-3.080
H23,0.616,-1.850,-0.407
H24,0.267,-3.779,-2.756
H25,1.848,-3.920,-0.079
H26,2.339,-5.325,-2.811
H27,3.304,-5.573,-1.265
H28,0.631,1.307,1.793
H29,1.048,2.711,3.784

Bonds of each atom but hydrogen, with their lengths:
F1: C2 1.342
C2: F1 1.342, C3 1.381, C16 1.385
C3: C2 1.381, C4 1.390, H17 1.080
C4: C3 1.390, C5 1.399, H18 1.082
C5: C4 1.399, C6 1.462, C15 1.401
C6: C5 1.462, C7 1.347, H19 1.086
C7: C6 1.347, C8 1.444, H20 1.083
C8: C7 1.444, C9 1.352, H21 1.085
C9: C8 1.352, C10 1.447, H22 1.083
C10: C9 1.447, C11 1.342, H23 1.083
C11: C10 1.342, C12 1.468, H24 1.086
C12: C11 1.468, C13 1.467, O14 1.438, H25 1.085
C13: C12 1.467, O14 1.425, H26 1.083, H27 1.082
O14: C12 1.438, C13 1.425
C15: C5 1.401, C16 1.385, H28 1.081
C16: C2 1.385, C15 1.385, H29 1.080

Angles: F1–C2–C3 119°, F1–C2–C16 119°, C3–C2–C16 122°, C2–C3–C4 118°, C3–C4–C5 122°, C4–C5–C6 119°, C4–C5–C15 118°, C6–C5–C15 123°, C5–C6–C7 127°, C6–C7–C8 122°, C7–C8–C9 126°, C8–C9–C10 126°, C9–C10–C11 123°, C10–C11–C12 123°, C11–C12–C13 121°, C11–C12–O14 116°, C13–C12–O14 59°, C12–C13–O14 60°, C12–O14–C13 62°, C5–C15–C16 121°, C2–C16–C15 119°

C6=C7 E: C5 and C8 on opposite sides
C8=C9 Z: C7 and C10 on the same side
C10=C11 E: C9 and C12 on opposite sides